**Computed bond lengths and angles (isolated molecules, atoms numbered as in the SMILES, hydrogens last)**

O=C(Nc1ncncn1)[C@@H]1NC[C@@H]2COCN[C@@H]21:

bond: length (Å)
O1=C2: 1.214
C2-N3: 1.386
N3-C4: 1.371
C4:N5: 1.341
N5:C6: 1.324
C6:N7: 1.335
N7:C8: 1.329
C8:N9: 1.330
C2-C10: 1.508
C10-N11: 1.458
N11-C12: 1.464
C12-C13: 1.527
C13-C14: 1.524
C14-O15: 1.416
O15-C16: 1.415
C16-N17: 1.442
N17-C18: 1.464
N9:C4: 1.332
C18-C10: 1.575
C18-C13: 1.542

angle: value (degrees)
O1-C2-N3: 117.9
O1-C2-C10: 122.2
N3-C2-C10: 119.9
C2-N3-C4: 132.5
N3-C4-N5: 113.7
N3-C4-N9: 121.0
N5-C4-N9: 125.2
C4-N5-C6: 114.3
N5-C6-N7: 126.3
C6-N7-C8: 113.3
N7-C8-N9: 126.7
C8-N9-C4: 114.0
C2-C10-N11: 109.9
C2-C10-C18: 113.1

O=C(Nc1ncncn1)[C@@H]1NC[C@@H]2COCN[C@H]21:

bond: length (Å)
O1=C2: 1.213
C2-N3: 1.391
N3-C4: 1.372
C4:N5: 1.341
N5:C6: 1.324
C6:N7: 1.335
N7:C8: 1.329
C8:N9: 1.330
C2-C10: 1.507
C10-N11: 1.469
N11-C12: 1.483
C12-C13: 1.517
C13-C14: 1.513
C14-O15: 1.424
O15-C16: 1.421
C16-N17: 1.447
N17-C18: 1.449
N9:C4: 1.332
C18-C10: 1.533
C18-C13: 1.522

angle: value (degrees)
O1-C2-N3: 117.7
O1-C2-C10: 122.2
N3-C2-C10: 120.0
C2-N3-C4: 134.1
N3-C4-N5: 113.4
N3-C4-N9: 121.4
N5-C4-N9: 125.1
C4-N5-C6: 114.4
N5-C6-N7: 126.3
C6-N7-C8: 113.3
N7-C8-N9: 126.7
C8-N9-C4: 114.1
C2-C10-N11: 111.0
C2-C10-C18: 110.6

O=C(Nc1ncncn1)[C@@H]1NC[C@H]2COCN[C@@H]21:

bond: length (Å)
O1=C2: 1.214
C2-N3: 1.388
N3-C4: 1.376
C4:N5: 1.339
N5:C6: 1.325
C6:N7: 1.334
N7:C8: 1.330
C8:N9: 1.329
C2-C10: 1.510
C10-N11: 1.470
N11-C12: 1.478
C12-C13: 1.516
C13-C14: 1.514
C14-O15: 1.426
O15-C16: 1.420
C16-N17: 1.450
N17-C18: 1.456
N9:C4: 1.330
C18-C10: 1.553
C18-C13: 1.522

angle: value (degrees)
O1-C2-N3: 118.0
O1-C2-C10: 122.7
N3-C2-C10: 119.3
C2-N3-C4: 133.1
N3-C4-N5: 113.5
N3-C4-N9: 121.0
N5-C4-N9: 125.4
C4-N5-C6: 114.2
N5-C6-N7: 126.3
C6-N7-C8: 113.4
N7-C8-N9: 126.6
C8-N9-C4: 114.0
C2-C10-N11: 110.9
C2-C10-C18: 110.9

N#CCOC(=O)CC1CC1:

bond: length (Å)
N1#C2: 1.155
C2-C3: 1.469
C3-O4: 1.422
O4-C5: 1.363
C5=O6: 1.199
C5-C7: 1.503
C7-C8: 1.500
C8-C9: 1.499
C9-C10: 1.505
C10-C8: 1.500

angle: value (degrees)
N1-C2-C3: 178.7
C2-C3-O4: 111.4
C3-O4-C5: 114.2
O4-C5-O6: 122.6
O4-C5-C7: 110.6
O6-C5-C7: 126.8
C5-C7-C8: 112.5
C7-C8-C9: 119.1
C7-C8-C10: 118.8
C9-C8-C10: 60.2
C8-C9-C10: 59.9
C9-C10-C8: 59.8

NCC/C=C\C1CC1:

bond: length (Å)
N1-C2: 1.461
C2-C3: 1.526
C3-C4: 1.500
C4=C5: 1.338
C5-C6: 1.472
C6-C7: 1.511
C7-C8: 1.497
C8-C6: 1.509

angle: value (degrees)
N1-C2-C3: 109.7
C2-C3-C4: 112.0
C3-C4-C5: 126.4
C4-C5-C6: 126.8
C5-C6-C7: 117.9
C5-C6-C8: 118.7
C7-C6-C8: 59.4
C6-C7-C8: 60.2
C7-C8-C6: 60.3

C#CC[C@@H](C(=O)O)C(C)(C)C:

bond: length (Å)
C1#C2: 1.205
C2-C3: 1.461
C3-C4: 1.535
C4-C5: 1.512
C5=O6: 1.205
C5-O7: 1.347
C4-C8: 1.554
C8-C9: 1.529
C8-C10: 1.528
C8-C11: 1.529

angle: value (degrees)
C1-C2-C3: 177.9
C2-C3-C4: 111.5
C3-C4-C5: 108.1
C3-C4-C8: 113.7
C5-C4-C8: 111.0
C4-C5-O6: 125.2
C4-C5-O7: 112.5
O6-C5-O7: 122.4
C4-C8-C9: 108.7
C4-C8-C10: 112.0
C4-C8-C11: 109.2
C9-C8-C10: 109.5
C9-C8-C11: 108.2
C10-C8-C11: 109.1